## Calculated heats of reaction (gas phase, 298.15 K, from a machine-learned potential, ±0.5 kcal/mol)

reaction: type | ΔH (kcal/mol)
- O=C(CO)C(O)C(F)F + methane, C ⇌ CC(=O)C(O)C(F)F + methanol, CO: exchange of groups with methane | 4.5
- SCC#CCBr + hydrogen chloride, Cl ⇌ SCC#CCCl + hydrogen bromide, Br: exchange of bromine for chlorine | 2.8